Relaxed molecules, calculated positions (bohr). Atoms in the order of the SMILES, hydrogens last

atom,x (bohr),y (bohr),z (bohr)
O1,4.854,-0.728,5.162
C2,2.707,-0.629,4.411
O3,0.678,-0.790,5.904
C4,2.034,-0.263,1.662
O5,4.280,-0.134,0.235
C6,0.439,-2.464,0.692
O7,1.796,-4.743,0.971
C8,-0.335,-2.053,-2.064
C9,-1.943,0.239,-2.440
C10,-1.264,2.512,-3.470
C11,-3.251,4.320,-3.445
C12,-5.410,3.392,-2.381
S13,-5.033,0.325,-1.419
H14,1.285,-1.030,7.609
H15,0.959,1.494,1.489
H16,5.648,-0.130,1.445
H17,-1.240,-2.633,1.871
H18,3.411,-4.482,0.173
H19,1.372,-1.855,-3.204
H20,-1.310,-3.757,-2.688
H21,0.604,2.861,-4.214
H22,-3.091,6.215,-4.182
H23,-7.195,4.333,-2.121

Bonds of each atom but hydrogen, with their lengths:
O1: C2 2.277
C2: O1 2.277, O3 2.524, C4 2.854
O3: C2 2.524, H14 1.826
C4: C2 2.854, O5 2.664, C6 2.886, H15 2.067
O5: C4 2.664, H16 1.826
C6: C4 2.886, O7 2.667, C8 2.892, H17 2.059
O7: C6 2.667, H18 1.820
C8: C6 2.892, C9 2.825, H19 2.062, H20 2.060
C9: C8 2.825, C10 2.586, S13 3.255
C10: C9 2.586, C11 2.687, H21 2.041
C11: C10 2.687, C12 2.580, H22 2.040
C12: C11 2.580, S13 3.236, H23 2.035
S13: C9 3.255, C12 3.236

Double bond: O1=C2
Aromatic bonds: C9:C10, C9:S13, C10:C11, C11:C12, C12:S13

SMILES: O=C(O)[C@@H](O)[C@H](O)Cc1cccs1

---

atom,x (bohr),y (bohr),z (bohr)
C1,3.807,-7.601,0.091
C2,3.232,-4.925,-0.701
O3,2.998,-4.320,-2.912
N4,2.990,-3.220,1.205
C5,2.251,-0.646,0.678
C6,-0.575,-0.399,0.130
C7,-2.089,-1.276,2.383
O8,-1.291,-1.471,4.510
O9,-4.495,-1.798,1.769
C10,-1.264,2.293,-0.533
C11,-1.329,4.161,1.326
C12,-1.895,6.652,0.716
C13,-2.384,7.239,-1.784
F14,-2.936,9.638,-2.391
C15,-2.323,5.442,-3.678
C16,-1.758,2.959,-3.030
H17,5.387,-8.288,-1.026
H18,2.174,-8.776,-0.342
H19,4.248,-7.774,2.090
H20,2.912,-3.830,3.000
H21,3.290,0.005,-0.973
H22,2.756,0.522,2.292
H23,-1.045,-1.616,-1.463
H24,-5.341,-2.267,3.318
H25,-0.949,3.670,3.277
H26,-1.961,8.117,2.133
H27,-2.714,5.983,-5.605
H28,-1.700,1.523,-4.484

Bonds of each atom but hydrogen, with their lengths:
C1: C2 2.849, H17 2.053, H18 2.058, H19 2.054
C2: C1 2.849, O3 2.304, N4 2.569
O3: C2 2.304
N4: C2 2.569, C5 2.729, H20 1.897
C5: N4 2.729, C6 2.889, H21 2.056, H22 2.055
C6: C5 2.889, C7 2.853, C10 2.857, H23 2.059
C7: C6 2.853, O8 2.280, O9 2.537
O8: C7 2.280
O9: C7 2.537, H24 1.826
C10: C6 2.857, C11 2.636, C16 2.631
C11: C10 2.636, C12 2.626, H25 2.047
C12: C11 2.626, C13 2.614, H26 2.039
C13: C12 2.614, F14 2.535, C15 2.612
F14: C13 2.535
C15: C13 2.612, C16 2.628, H27 2.039
C16: C10 2.631, C15 2.628, H28 2.044

Double bonds: C2=O3, C7=O8
Aromatic bonds: C10:C11, C10:C16, C11:C12, C12:C13, C13:C15, C15:C16

SMILES: CC(=O)NC[C@@H](C(=O)O)c1ccc(F)cc1